Computed reaction thermochemistry (isolated molecules, 298.15 K, ±3 kJ/mol)

reaction	heat of reaction (kJ/mol)
propane (CCC) + CCC1CC(C)CO1 = CCC1CC(C(C)C)CO1 + methane (C)	-18
ethane (CC) + CC1CC(C(C)C)CO1 = CCC1CC(C(C)C)CO1 + methane (C)	-11
CCC1CC(C(=O)O)CO1 + ammonia (N) = CCC1CC(C(N)=O)CO1 + water (O)	-9
CCC1CC(Cl)(C(N)=O)CO1 + hydrogen chloride (Cl) = CCC1CC(C(N)=O)CO1 + chlorine (ClCl)	123
ethane (CC) + CC1COC(C)C1 = CCC1CC(C)CO1 + methane (C)	-12
CCC1CC(C)(Cl)CO1 + hydrogen chloride (Cl) = CCC1CC(C)CO1 + chlorine (ClCl)	136
CC(Cl)C1CC(Cl)CO1 + hydrogen chloride (Cl) = CCC1CC(Cl)CO1 + chlorine (ClCl)	132
CCC1OCC(Cl)C1Cl + hydrogen chloride (Cl) = CCC1CC(Cl)CO1 + chlorine (ClCl)	120